## Reaction enthalpies from bond strengths, computed (isolated molecules, 298.15 K, bond dissociation enthalpies in kJ/mol, machine-learned potential, ±2 kJ/mol)

C=COC(C=CC(=O)O)CC#N + ClCl (chlorine) → C=COC(Cl)C=CC(=O)O + N#CCCl; broken C-C in C=COC(C=CC(=O)O)CC#N 261.6, Cl-Cl in ClCl (chlorine) 242.0; formed C-Cl in C=COC(Cl)C=CC(=O)O 268.6, C-Cl in N#CCCl 297.3; ΔH 503.6 - 565.9 = -62.3 kJ/mol